A distorted molecule, calculated positions (Å) and forces (meV/Å, ±9). Atoms in the order of the SMILES, hydrogens last

F/C=C/C=C/C=C\C1CCC1

Energy above the relaxed shape: 1328 meV

atom	x (Å)	y (Å)	z (Å)	Fx (meV/Å)	Fy (meV/Å)	Fz (meV/Å)
F1	2.756	-4.859	-2.400	342	-1491	280
C2	2.530	-3.575	-2.491	-15	930	-1113
C3	1.806	-2.901	-1.617	691	1851	-1608
C4	1.586	-1.426	-1.874	-246	-3546	2227
C5	0.913	-0.804	-0.914	-1271	3741	-246
C6	0.621	0.677	-1.131	-1587	-1967	3177
C7	-0.178	1.438	-0.302	1088	-463	-984
C8	-0.923	1.124	0.960	788	-5882	-2845
C9	-2.468	1.414	1.055	2560	-1572	2188
C10	-2.096	1.646	2.590	-1569	1187	-1152
C11	-0.663	1.798	2.213	1823	1418	2430
H12	2.933	-3.153	-3.411	-27	-28	257
H13	1.460	-3.416	-0.758	-518	15	738
H14	1.954	-0.958	-2.751	285	292	-564
H15	0.455	-1.236	-0.024	514	-351	-411
H16	1.071	1.029	-2.007	404	1037	-1021
H17	-0.275	2.460	-0.579	-77	919	-394
H18	-0.732	-0.068	1.111	-720	2511	-34
H19	-2.565	2.281	0.525	-932	2481	-1048
H20	-3.158	0.660	0.740	-304	-396	-6
H21	-2.298	0.822	3.208	-249	-1286	606
H22	-2.512	2.517	3.039	-605	569	404
H23	-0.406	2.855	2.053	-75	-170	59
H24	0.060	1.391	2.964	-301	200	-944